Computed reaction energies (isolated molecules, 298.15 K, ±0.03 eV)

reaction,type,ΔH (eV),ΔG (eV),log10 K
CC(C)(C)C1CNCCO1 + chlorine (ClCl) -> CC(C)(C)C1OCCNC1Cl + hydrogen chloride (Cl),chlorination of a saturated carbon,-1.417,-1.378,23.3
CC(C)(C)C1CNCCO1 + methane (C) -> ethane (CC) + CC(C)C1CNCCO1,exchange of groups with methane,0.186,0.123,-2.1
CC(C)(C)C1CNCCO1 + chlorine (ClCl) -> CC(C)(C)C1(Cl)CNCCO1 + hydrogen chloride (Cl),chlorination of a saturated carbon,-1.500,-1.455,24.6
CC(C)(C)N1CCOC(C#N)C1 + chlorine (ClCl) -> CC(C)(CCl)N1CCOC(C#N)C1 + hydrogen chloride (Cl),chlorination of a saturated carbon,-1.188,-1.148,19.4
CC(C)(C)N1CCOC(C#N)C1 + water (O) -> CC(C)(C)N1CCOC(C(N)=O)C1,addition of water to the C≡N bond,-0.982,-0.488,8.3
CC(C)(C)N1CCOC(C#N)C1 + chlorine (ClCl) -> CC(C)(C)N1CCOC(C#N)C1Cl + hydrogen chloride (Cl),chlorination of a saturated carbon,-1.456,-1.421,24.0
CC(C)(C)N1CCOC(C#N)C1 + methane (C) -> ethane (CC) + CC(C)N1CCOC(C#N)C1,exchange of groups with methane,0.173,0.108,-1.8
CC(C)(C)N1CCOC(C(=O)O)C1 + chlorine (ClCl) -> CC(C)(C)N1CCOC(C(=O)O)C1Cl + hydrogen chloride (Cl),chlorination of a saturated carbon,-1.461,-1.416,23.9
CC(C)(C)N1CCOC(C(=O)O)C1 + chlorine (ClCl) -> CC(C)(C)N1CC(Cl)OC(C(=O)O)C1 + hydrogen chloride (Cl),chlorination of a saturated carbon,-1.364,-1.338,22.6
CC(C)(C)N1CCOC(C(=O)O)C1 + methanol (CO) -> COC(=O)C1CN(C(C)(C)C)CCO1 + water (O),esterification with methanol,-0.160,-0.100,1.7
CC(C)(C)N1CCOC(C(=O)O)C1 -> CC(C)(C)N1CCOCC1 + carbon dioxide (O=C=O),loss of carbon dioxide,-0.234,-0.707,11.9
CC(C)(C)N1CCOC(C(=O)O)C1 + methylamine (CN) -> CNC(=O)C1CN(C(C)(C)C)CCO1 + water (O),condensation of the acid with methylamine,-0.429,-0.402,6.8
CC(C)(C)N1CCOC(C(=O)O)C1 + methane (C) -> ethane (CC) + CC(C)N1CCOC(C(=O)O)C1,exchange of groups with methane,0.170,0.105,-1.8
CC(C)(C)N1CCOC(C(=O)O)C1 + methane (C) -> CC1CN(C(C)(C)C)CCO1 + formic acid (O=CO),exchange of groups with methane,0.275,0.184,-3.1
CC(C)(C)N1CCOC(C(F)(F)F)C1 + methane (C) -> CC1CN(C(C)(C)C)CCO1 + fluoroform (FC(F)F),exchange of groups with methane,0.206,0.127,-2.1
CC(C)(C)N1CCOC(C(F)(F)F)C1 + methane (C) -> ethane (CC) + CC(C)N1CCOC(C(F)(F)F)C1,exchange of groups with methane,0.165,0.100,-1.7
CC(C)(C)N1CCOC(C(F)(F)F)C1 + chlorine (ClCl) -> CC(C)(C)N1CCOC(Cl)(C(F)(F)F)C1 + hydrogen chloride (Cl),chlorination of a saturated carbon,-1.277,-1.234,20.9
CC(C)(C)N1CCOC(C(F)(F)F)C1 + chlorine (ClCl) -> CC(C)(C)N1CC(C(F)(F)F)OCC1Cl + hydrogen chloride (Cl),chlorination of a saturated carbon,-1.477,-1.437,24.3
CC(C)(C)N1CCOC(C=O)C1 + hydrogen ([H][H]) -> CC(C)(C)N1CCOC(CO)C1,hydrogenation of the C=O bond,-0.872,-0.472,8.0
CC(C)(C)N1CCOC(C=O)C1 + methanol (CO) -> COC(O)C1CN(C(C)(C)C)CCO1,addition of methanol to the carbonyl group,-0.625,-0.018,0.3
CC(C)(C)N1CCOC(C=O)C1 + methylamine (CN) -> CN=CC1CN(C(C)(C)C)CCO1 + water (O),imine formation with methylamine,-0.230,-0.169,2.9
CC(C)(C)N1CCOC(C=O)C1 + hydroxylamine (NO) -> CC(C)(C)N1CCOC(C=NO)C1 + water (O),oxime formation,-0.577,-0.491,8.3
CC(C)(C)N1CCOC(C=O)C1 + water (O) -> CC(C)(C)N1CCOC(C(O)O)C1,hydration of the carbonyl group,-0.377,0.145,-2.5
CC(C)(C)N1CCOC(C=O)C1 + hydrogen peroxide (OO) -> CC(C)(C)N1CCOC(C(=O)O)C1 + water (O),oxidation of the C(=O)-H group with hydrogen peroxide,-3.827,-3.743,63.3
CC(C)(C)N1CCOC(C=O)C1 + methane (C) -> ethane (CC) + CC(C)N1CCOC(C=O)C1,exchange of groups with methane,0.168,0.104,-1.8
CC(C)(C)N1CCOC(C=O)C1 + chlorine (ClCl) -> CC(C)(C)N1CC(C=O)OCC1Cl + hydrogen chloride (Cl),chlorination of a saturated carbon,-1.497,-1.455,24.6
CC(C)(C)N1CCOC(CN)C1 + methane (C) -> ethane (CC) + CC(C)N1CCOC(CN)C1,exchange of groups with methane,0.164,0.100,-1.7
CC(C)(C)N1CCOC(CN)C1 + chlorine (ClCl) -> CC(C)(C)N1CCOC(CN)C1Cl + hydrogen chloride (Cl),chlorination of a saturated carbon,-1.432,-1.383,23.4
CC(C)(C)N1CCOC(CN)C1 + chlorine (ClCl) -> CC(C)(C)N1CCOC(C(N)Cl)C1 + hydrogen chloride (Cl),chlorination of a saturated carbon,-1.491,-1.454,24.6
CC(C)(C)N1CCOC(CO)C1 + chlorine (ClCl) -> CC(C)(C)N1CCOC(C(O)Cl)C1 + hydrogen chloride (Cl),chlorination of a saturated carbon,-1.426,-1.389,23.5
CC(C)(C)N1CCOC(CO)C1 + chlorine (ClCl) -> CC(C)(C)N1CCOC(CO)C1Cl + hydrogen chloride (Cl),chlorination of a saturated carbon,-1.484,-1.443,24.4
CC(C)(C)N1CCOC(CO)C1 + methane (C) -> ethane (CC) + CC(C)N1CCOC(CO)C1,exchange of groups with methane,0.163,0.098,-1.7
CC(C)(C)N1CCOC(CO)C1 -> CC(C)(C)N1CCOC(C=O)C1 + hydrogen ([H][H]),loss of hydrogen from the alcohol,0.872,0.472,-8.0
CC(C)(C)N1CCOC(CO)C1 + methane (C) -> CC1CN(C(C)(C)C)CCO1 + methanol (CO),exchange of groups with methane,0.271,0.178,-3.0
CC(C)(C)N1CCOC(CO)C1 -> C=C1CN(C(C)(C)C)CCO1 + water (O),loss of water,0.394,-0.101,1.7
CC(C)(C)N1CCOC(Cl)C1 + chlorine (ClCl) -> CC(C)(C)N1CCOC(Cl)C1Cl + hydrogen chloride (Cl),chlorination of a saturated carbon,-1.515,-1.480,25.0
CC(C)(C)N1CCOC(Cl)C1 + water (O) -> CC(C)(C)N1CCOC(O)C1 + hydrogen chloride (Cl),exchange of chlorine for hydroxyl,-0.018,0.022,-0.4
CC(C)(C)N1CCOC(Cl)C1 + chlorine (ClCl) -> CC(C)(CCl)N1CCOC(Cl)C1 + hydrogen chloride (Cl),chlorination of a saturated carbon,-1.132,-1.104,18.7
CC(C)(C)N1CCOC(Cl)C1 -> CC(C)(C)N1C=COCC1 + hydrogen chloride (Cl),loss of hydrogen chloride,0.512,0.022,-0.4
CC(C)(C)N1CCOC(Cl)C1 + methane (C) -> ethane (CC) + CC(C)N1CCOC(Cl)C1,exchange of groups with methane,0.171,0.105,-1.8
CC(C)(C)N1CCOC(F)C1 + chlorine (ClCl) -> CC(C)(CCl)N1CCOC(F)C1 + hydrogen chloride (Cl),chlorination of a saturated carbon,-1.194,-1.154,19.5
CC(C)(C)N1CCOC(F)C1 + chlorine (ClCl) -> CC(C)(C)N1CCOC(F)C1Cl + hydrogen chloride (Cl),chlorination of a saturated carbon,-1.341,-1.295,21.9
CC(C)(C)N1CCOC(F)C1 + methane (C) -> ethane (CC) + CC(C)N1CCOC(F)C1,exchange of groups with methane,0.170,0.107,-1.8
CC(C)(C)N1CCOC(N)C1 + chlorine (ClCl) -> CC(C)(C)N1CCOC(N)(Cl)C1 + hydrogen chloride (Cl),chlorination of a saturated carbon,-1.470,-1.438,24.3
CC(C)(C)N1CCOC(N)C1 + methane (C) -> ethane (CC) + CC(C)N1CCOC(N)C1,exchange of groups with methane,0.163,0.098,-1.7
CC(C)(C)N1CCOC(N)C1 + chlorine (ClCl) -> CC(C)(C)N1CC(N)OCC1Cl + hydrogen chloride (Cl),chlorination of a saturated carbon,-1.531,-1.492,25.2
CC(C)(C)N1CCOC(O)C1 + chlorine (ClCl) -> CC(C)(C)N1CC(O)OC(Cl)C1 + hydrogen chloride (Cl),chlorination of a saturated carbon,-1.381,-1.361,23.0
CC(C)(C)N1CCOC(O)C1 + methane (C) -> ethane (CC) + CC(C)N1CCOC(O)C1,exchange of groups with methane,0.166,0.103,-1.7
CC(C)(C)N1CCOC(O)C1 -> CC(C)(C)N1CCOC(=O)C1 + hydrogen ([H][H]),loss of hydrogen from the alcohol,0.388,-0.026,0.4
CC(C)(C)N1CCOC(O)C1 -> CC(C)(C)N1C=COCC1 + water (O),loss of water,0.530,0.000,0.0
CC(C)(C)N1CCOC(O)C1 + chlorine (ClCl) -> CC(C)(C)N1CC(O)OCC1Cl + hydrogen chloride (Cl),chlorination of a saturated carbon,-1.479,-1.440,24.3
CC(C)(C)N1CCOC(S(C)(=O)=O)C1 + methane (C) -> ethane (CC) + CC(C)N1CCOC(S(C)(=O)=O)C1,exchange of groups with methane,0.168,0.103,-1.7
CC(C)(C)N1CCOC(S(C)(=O)=O)C1 + chlorine (ClCl) -> CC(C)(C)N1CCOC(Cl)(S(C)(=O)=O)C1 + hydrogen chloride (Cl),chlorination of a saturated carbon,-1.321,-1.283,21.7
CC(C)(C)N1CCOC(S(C)(=O)=O)C1 + chlorine (ClCl) -> CC(C)(CCl)N1CCOC(S(C)(=O)=O)C1 + hydrogen chloride (Cl),chlorination of a saturated carbon,-1.192,-1.157,19.6